## Reaction energies (calculated, gas phase, 298.15 K, ±0.6 kcal/mol)

reaction                                                                                                 type                                              ΔH (kcal/mol)  ΔG (kcal/mol)
CCCCC(F)Br + ammonia (N) ⇌ CCCCC(N)F + hydrogen bromide (Br)                                             exchange of bromine for amino                     -4.8           -4.0
CCCCC(F)Br + hydrogen chloride (Cl) ⇌ CCCCC(F)Cl + hydrogen bromide (Br)                                 exchange of bromine for chlorine                  0.7            0.7
CSc1cnccc1C=O + water (O) ⇌ CSc1cnccc1C(O)O                                                              hydration of the carbonyl group                   -7.1           5.1
CSc1cnccc1C=O + nitric acid (O[N+](=O)[O-]) ⇌ CSc1cnc([N+](=O)[O-])cc1C=O + water (O)                    nitration of the aromatic ring with nitric acid   -28.0          -26.5
NCCC(=O)CCO + hydroxylamine (NO) ⇌ NCCC(CCO)=NO + water (O)                                              oxime formation                                   -8.1           -6.7
NCCC(=O)CCO + methylamine (CN) ⇌ CN=C(CCN)CCO + water (O)                                                imine formation with methylamine                  0.1            2.3
NCC(N)C(=O)OCCO + methane (C) ⇌ CC(N)C(=O)OCCO + methylamine (CN)                                        exchange of groups with methane                   5.3            3.2
NCC(N)C(=O)OCCO ⇌ NCC(N)C(=O)OCC=O + hydrogen ([H][H])                                                   loss of hydrogen from the alcohol                 19.7           10.9
COP(=O)(OC)OCP(C)C + chlorine (ClCl) ⇌ COP(=O)(OC)OC(Cl)P(C)C + hydrogen chloride (Cl)                   chlorination of a saturated carbon                -29.3          -28.2
COP(=O)(OC)OCP(C)C + chlorine (ClCl) ⇌ COP(=O)(OC)OCP(C)CCl + hydrogen chloride (Cl)                     chlorination of a saturated carbon                -25.5          -24.5
CCc1cccc(Cc2ccccc2)n1 + nitric acid (O[N+](=O)[O-]) ⇌ CCc1cc([N+](=O)[O-])cc(Cc2ccccc2)n1 + water (O)    nitration of the aromatic ring with nitric acid   -29.0          -27.4
Brc1ccc2ccc(C3CC3)cc2n1 + chlorine (ClCl) ⇌ Clc1cc(Br)nc2cc(C3CC3)ccc12 + hydrogen chloride (Cl)         chlorination of the aromatic ring                 -28.9          -28.3
Brc1ccc2ccc(C3CC3)cc2n1 + hydrogen ([H][H]) ⇌ CCCc1ccc2ccc(Br)nc2c1                                      opening of the three-membered ring with hydrogen  -35.8          -27.9
COc1nn[nH]c1N + chlorine (ClCl) ⇌ Nc1[nH]nnc1OCCl + hydrogen chloride (Cl)                               chlorination of a saturated carbon                -30.1          -29.3
Brc1cc(-c2ccncc2)n[nH]1 + nitric acid (O[N+](=O)[O-]) ⇌ O=[N+]([O-])c1cnccc1-c1cc(Br)[nH]n1 + water (O)  nitration of the aromatic ring with nitric acid   -23.6          -22.1
Brc1cc(-c2ccncc2)n[nH]1 + chlorine (ClCl) ⇌ Clc1c(-c2ccncc2)n[nH]c1Br + hydrogen chloride (Cl)           chlorination of the aromatic ring                 -24.3          -23.7
CC(C)CC(=O)CBr + water (O) ⇌ CC(C)CC(O)(O)CBr                                                            hydration of the carbonyl group                   -5.8           6.3
CC(C)CC(=O)CBr + methylamine (CN) ⇌ CN=C(CBr)CC(C)C + water (O)                                          imine formation with methylamine                  -1.5           -0.2
CC(C)(c1cnsc1)[Si](C)(C)C + methane (C) ⇌ ethane (CC) + CC(c1cnsc1)[Si](C)(C)C                           exchange of groups with methane                   3.4            1.7
CC(C)(c1cnsc1)[Si](C)(C)C + chlorine (ClCl) ⇌ CC(C)(c1cnsc1)[Si](C)(C)CCl + hydrogen chloride (Cl)       chlorination of a saturated carbon                -25.4          -24.5
C=CC1CCC(F)CC1 + hydrogen chloride (Cl) ⇌ CC(Cl)C1CCC(F)CC1                                              addition of hydrogen chloride to the C=C bond     -17.2          -6.2
C=CC1CCC(F)CC1 + water (O) ⇌ CC(O)C1CCC(F)CC1                                                            addition of water to the C=C bond                 -11.6          -0.3